# Geometry, computed (gas phase, Å, at the energy minimum)

## N#Cc1ccc(-c2ccc(C#N)cc2)cc1, C14H8N2

24
C14H8N2
C -3.4451 -0.7088 -0.3347
H 1.0682 -1.3685 1.5520
N -5.9735 -1.2262 -0.5785
H -3.1499 -0.3974 -2.4380
C -0.7200 -0.1490 -0.0709
C -1.4950 -0.4564 1.0511
H -0.7412 0.0858 -2.2069
H 0.7148 1.7338 -1.3808
C 0.7207 0.1476 0.0691
C -2.8471 -0.7337 0.9262
C 2.6681 1.4369 -0.5677
C 1.5106 -0.5723 0.9699
H -1.0412 -0.4543 2.0322
H 3.1232 2.2216 -1.1539
C -2.6832 -0.4052 -1.4641
C 1.3175 1.1531 -0.6967
C 2.8626 -0.2990 1.1048
C -4.8438 -0.9954 -0.4700
C -1.3323 -0.1268 -1.3272
H 3.4714 -0.8650 1.7945
H -3.4445 -0.9606 1.7969
N 5.9716 1.2327 0.5849
C 3.4450 0.7090 0.3349
C 4.8429 0.9982 0.4727

Rotational constants (GHz): 2.861, 0.201, 0.191

## N#Cc1ccc(-c2ccc([C@@H]3CO3)cc2)cc1, C15H11NO

28
C15H11NO
C 0.9857 0.9844 3.5931
C -0.7099 0.4017 -5.0153
C 0.1675 1.0533 -0.6942
H 1.6701 -2.3362 3.7402
H -0.0865 1.9630 -2.6235
C 0.8254 -1.3211 2.0472
C -1.1168 0.0909 -2.4947
H -1.2120 -1.8864 0.2585
C 1.9402 -0.3066 5.4451
C -1.6131 0.1267 -3.8921
C -0.1316 -0.0339 0.1321
H -0.9354 0.0031 -5.9959
C 1.3301 -1.3942 3.3358
H 0.3332 0.5959 -4.7981
C 1.4126 -0.2382 4.1136
C -0.9415 -1.0522 -0.3745
C -1.4333 -0.9865 -1.6715
H 0.7860 -2.2147 1.4401
H 0.1341 1.9904 1.9120
H 1.0429 1.8742 4.2028
C 0.3964 -0.1035 1.5102
O -1.6166 1.3970 -4.5429
N 2.3697 -0.3627 6.5193
H -2.4929 -0.4752 -4.0911
H -2.0737 -1.7759 -2.0434
C 0.4833 1.0451 2.3029
H 0.8029 1.8461 -0.3232
C -0.3167 1.1156 -1.9926

Rotational constants (GHz): 2.350, 0.168, 0.161

## N#Cc1ccc(-c2ccc(CC(=O)O)cc2)cc1, C15H11NO2

29
C15H11NO2
H -2.3966 -2.1125 -0.5084
C 1.4685 0.9817 3.5185
H 1.6532 4.0937 2.1773
C 0.8671 0.3236 2.4574
C -0.3284 -0.0700 -2.2328
O -0.2005 -3.1937 -3.9689
C -1.3399 -3.1797 -3.2489
N 2.8829 3.5836 5.3938
H 0.1331 -4.0993 -3.9344
C 2.3798 3.0294 4.5099
H 1.0258 1.3398 -1.3612
H 1.7253 0.4477 4.4215
H -1.3602 -0.9238 1.3802
C 0.2638 0.5971 -1.1680
C -1.2937 -1.0475 -2.0084
H -1.7496 -1.2646 -4.0925
C -1.0548 -0.6905 0.3693
C -1.6494 -1.3525 -0.6952
C -1.9259 -1.7936 -3.1589
C 1.7565 2.3436 3.4158
O -1.7930 -4.1608 -2.7224
H 0.5694 2.9158 0.2998
H 0.6678 -0.7361 2.5328
H -0.0307 0.1648 -3.2459
C 0.8356 2.3690 1.1935
C 0.5431 1.0045 1.2799
C -0.0903 0.2965 0.1483
C 1.4369 3.0378 2.2479
H -2.9957 -1.9040 -3.0000

Rotational constants (GHz): 1.679, 0.145, 0.140

## N#Cc1ccc(-c2ccc(CO)cc2)cc1, C14H11NO

27
C14H11NO
C 2.8690 -0.5672 2.9031
H -1.1476 -1.8558 0.3237
C -0.0795 -0.0535 -0.1496
O -3.5413 1.8123 -3.3156
C -2.0585 -0.8172 -1.3135
C 1.4466 -1.5006 1.2021
C -2.0297 0.2970 -2.1466
C 2.3746 0.7060 2.6166
H -0.9857 2.1083 -2.6146
H 2.7932 -2.6552 2.4115
C 1.4190 0.8659 1.6259
C -3.0614 0.4810 -3.2281
C -1.0158 1.2393 -1.9717
H -2.8483 -1.5487 -1.4266
C 0.9405 -0.2318 0.9040
H 0.7360 1.7964 -0.8782
H 1.0223 1.8508 1.4245
C -0.0562 1.0677 -0.9856
H -3.8807 -0.2263 -3.0744
H 2.7331 1.5572 3.1767
C -1.0931 -0.9955 -0.3295
H 1.1052 -2.3568 0.6374
H -3.9263 2.0433 -2.4677
H -2.6242 0.2709 -4.2034
C 2.4014 -1.6730 2.1915
N 4.6517 -0.8760 4.7591
C 3.8557 -0.7387 3.9290

Rotational constants (GHz): 2.516, 0.194, 0.184

## N#Cc1ccc(C#N)cc1, C8H4N2

14
C8H4N2
C 0.2657 -1.0722 -0.8542
H -0.4676 1.8923 1.5270
H 0.4654 -1.8932 -1.5262
C -0.8282 0.1191 -2.6916
N -1.1660 0.1691 -3.7979
C -0.6754 1.1296 -0.4675
H 1.1961 -1.9970 0.8433
C -0.2682 1.0713 0.8551
C 0.4062 -0.0584 1.3218
N 1.1738 -0.1665 3.7957
C -0.4080 0.0578 -1.3213
C 0.6734 -1.1302 0.4680
H -1.1974 1.9966 -0.8433
C 0.8302 -0.1182 2.6911

Rotational constants (GHz): 5.672, 0.713, 0.633